Calculated conformers of CN(C)c1ccc2c(c1NN)CCS2 (isolated molecules, atoms numbered as in the SMILES, hydrogens last, machine-learned potential, ±0.1 kcal/mol):

conformer: shape | energy above the lowest (kcal/mol)
1: C1-N2-C4-C5 -28°; C8-C9-N10-N11 45°; C9-N10-N11-H24 -157° | 0.00
2: C1-N2-C4-C5 101°; C8-C9-N10-N11 49°; C9-N10-N11-H24 26° | 0.06
3: C1-N2-C4-C5 -16°; C8-C9-N10-N11 122°; C9-N10-N11-H24 -37° | 0.99
4: C1-N2-C4-C5 25°; C8-C9-N10-N11 66°; C9-N10-N11-H24 -99° | 1.90
5: C1-N2-C4-C5 52°; C8-C9-N10-N11 57°; C9-N10-N11-H24 20° | 2.29